Conformers, calculated (isolated molecules, atoms numbered as in the SMILES, hydrogens last, ±0.004 eV)

CC(=O)NC[C@@H](S)C(=O)NCc1ccccc1

conformer: shape | ΔE (eV)
1: C1-C2-N4-C5 178°; C2-N4-C5-C6 94°; N4-C5-C6-S7 -81°; C5-C6-S7-H25 20°; C5-C6-C8-O9 56° | 0.000
2: C1-C2-N4-C5 176°; C2-N4-C5-C6 93°; N4-C5-C6-S7 -85°; C5-C6-S7-H25 31°; C5-C6-C8-O9 40° | 0.117
3: C1-C2-N4-C5 179°; C2-N4-C5-C6 92°; N4-C5-C6-S7 -86°; C5-C6-S7-H25 30°; C5-C6-C8-O9 43° | 0.124
4: C1-C2-N4-C5 -173°; C2-N4-C5-C6 98°; N4-C5-C6-S7 -55°; C5-C6-S7-H25 -36°; C5-C6-C8-O9 -4° | 0.142

CC(=O)NCNC(=O)[C@@H](CC1CC1)C(C)(C)C

1: C1-C2-N4-C5 -173°; C2-N4-C5-N6 67°; N4-C5-N6-C7 65°; C5-N6-C7-O8 11°; N6-C7-C9-C10 112° | 0.000
2: C1-C2-N4-C5 170°; C2-N4-C5-N6 -65°; N4-C5-N6-C7 -71°; C5-N6-C7-O8 -10°; N6-C7-C9-C10 124° | 0.002
3: C1-C2-N4-C5 -171°; C2-N4-C5-N6 66°; N4-C5-N6-C7 66°; C5-N6-C7-O8 10°; N6-C7-C9-C10 113° | 0.007
4: C1-C2-N4-C5 -171°; C2-N4-C5-N6 67°; N4-C5-N6-C7 84°; C5-N6-C7-O8 180°; N6-C7-C9-C10 111° | 0.289

CC(=O)NCNC(=O)[C@@H](CCO)N(C)C

1: C1-C2-N4-C5 -170°; C2-N4-C5-N6 66°; N4-C5-N6-C7 64°; C5-N6-C7-O8 8°; N6-C7-C9-C10 -98°; hydrogen bond O12-H···N13 2.15 Å | 0.000
2: C1-C2-N4-C5 -171°; C2-N4-C5-N6 60°; N4-C5-N6-C7 64°; C5-N6-C7-O8 19°; N6-C7-C9-C10 84°; hydrogen bond O12-H···O8 1.98 Å | 0.026
3: C1-C2-N4-C5 -175°; C2-N4-C5-N6 70°; N4-C5-N6-C7 69°; C5-N6-C7-O8 8°; N6-C7-C9-C10 127° | 0.092
4: C1-C2-N4-C5 173°; C2-N4-C5-N6 -74°; N4-C5-N6-C7 -66°; C5-N6-C7-O8 -7°; N6-C7-C9-C10 -95° | 0.162
5: C1-C2-N4-C5 -172°; C2-N4-C5-N6 78°; N4-C5-N6-C7 67°; C5-N6-C7-O8 9°; N6-C7-C9-C10 84°; hydrogen bond N6-H···O12 2.00 Å | 0.167